## Computed enthalpies of isomers of C9H12O (gas phase, 298.15 K, ±0.009 eV)

| isomer | relative enthalpy (eV) |
| --- | --- |
| C=CCOC/C=C\C#CC | 0.000 |
| C=CCOC/C=C/C#CC | 0.043 |